**Computed bonds broken and formed (isolated molecules, 298.15 K, bond dissociation enthalpies in kJ/mol, from a machine-learned potential, ±2 kJ/mol)**

O=[N+]([O-])c1ccc(F)cn1 + [H][H] (hydrogen) → O=[NH+][O-] + Fc1cccnc1 (3-fluoropyridine)
Broken: N-C in O=[N+]([O-])c1ccc(F)cn1 279, H-H in [H][H] (hydrogen) 435
Formed: N-H in O=[NH+][O-] 294, C-H in Fc1cccnc1 (3-fluoropyridine) 454
ΔH = 714 - 748 = -34 kJ/mol

O=[N+]([O-])c1ccc(F)nc1 + C (methane) → Cc1ccc(F)nc1 + O=[NH+][O-]
Broken: C-N in O=[N+]([O-])c1ccc(F)nc1 303, C-H in C (methane) 438
Formed: C-C in Cc1ccc(F)nc1 441, N-H in O=[NH+][O-] 294
ΔH = 741 - 735 = 6 kJ/mol

O=[N+]([O-])c1ccc(O)nc1 + C (methane) → Cc1ccc(O)nc1 + O=[NH+][O-]
Broken: C-N in O=[N+]([O-])c1ccc(O)nc1 310, C-H in C (methane) 438
Formed: C-C in Cc1ccc(O)nc1 439, N-H in O=[NH+][O-] 294
ΔH = 748 - 733 = 15 kJ/mol